**Bonds broken and formed (calculated, isolated molecules, 298.15 K, bond dissociation enthalpies in kJ/mol, ±2 kJ/mol)**

CN(C)c1nc(C(N)=O)cc([N+](=O)[O-])n1 + S → CN(C)c1nc(S)cc([N+](=O)[O-])n1 + NC=O
Broken: C-C in CN(C)c1nc(C(N)=O)cc([N+](=O)[O-])n1 407, S-H in S 380
Formed: C-S in CN(C)c1nc(S)cc([N+](=O)[O-])n1 358, C-H in NC=O 393
ΔH = 787 - 751 = 36 kJ/mol

CN(C)c1nc(C=O)cc(C=O)n1 + O → O=CO + CN(C)c1nccc(C=O)n1
Broken: C-C in CN(C)c1nc(C=O)cc(C=O)n1 380, O-H in O 496
Formed: C-O in O=CO 457, C-H in CN(C)c1nccc(C=O)n1 444
ΔH = 876 - 901 = -25 kJ/mol

CN(C)c1nc(Cl)cc(C(=O)O)n1 + O → OO + CN(C)c1nc(Cl)cc(C=O)n1
Broken: O-C in CN(C)c1nc(Cl)cc(C(=O)O)n1 471, O-H in O 496
Formed: O-O in OO 210, C-H in CN(C)c1nc(Cl)cc(C=O)n1 391
ΔH = 967 - 601 = 366 kJ/mol

CN(C)c1nc(O)cc(F)n1 + Cl → CN(CCl)c1nc(O)cc(F)n1 + [H][H]
Broken: C-H in CN(C)c1nc(O)cc(F)n1 385, Cl-H in Cl 431
Formed: C-Cl in CN(CCl)c1nc(O)cc(F)n1 327, H-H in [H][H] 435
ΔH = 816 - 762 = 54 kJ/mol